Relaxed molecules, calculated positions (pm). Atoms in the order of the SMILES, hydrogens last

CC(=O)/C=C\N(C)CN(C)C:

{"atoms": ["C", "C", "O", "C", "C", "N", "C", "C", "N", "C", "C", "H", "H", "H", "H", "H", "H", "H", "H", "H", "H", "H", "H", "H", "H", "H", "H"],
 "positions": [[141.1, 360.8, 99.1], [96.1, 219.4, 70.0], [158.9, 124.0, 114.5], [-18.7, 206.2, -18.6], [-87.9, 92.0, -46.7], [-97.7, -21.8, 25.1], [-67.6, -26.5, 166.7], [-146.5, -142.4, -41.2], [-47.1, -226.9, -102.5], [21.5, -161.3, -212.4], [48.4, -280.0, -6.6], [64.3, 413.3, 156.0], [155.9, 415.8, 6.2], [233.7, 358.6, 155.7], [-42.4, 292.1, -79.8], [-148.1, 90.4, -137.1], [-130.7, -102.9, 212.0], [-91.6, 70.3, 210.5], [37.2, -46.9, 187.4], [-216.4, -111.3, -119.0], [-199.8, -201.5, 33.3], [-51.4, -125.3, -285.0], [86.2, -233.5, -262.0], [83.2, -76.6, -179.6], [109.3, -355.9, -55.4], [115.3, -203.0, 33.8], [-5.0, -327.0, 76.0]]}

C=NC(=O)CC1CC1:

{"atoms": ["C", "N", "C", "O", "C", "C", "C", "C", "H", "H", "H", "H", "H", "H", "H", "H", "H"],
 "positions": [[159.5, -183.0, 136.5], [176.1, -132.5, 21.2], [166.4, 8.7, 11.8], [236.4, 82.2, 77.2], [66.0, 55.5, -90.3], [-71.6, 0.0, -63.1], [-152.9, 61.3, 47.3], [-191.5, 83.4, -96.5], [169.6, -290.1, 149.0], [135.9, -122.5, 224.0], [64.7, 164.4, -87.2], [100.6, 24.1, -188.9], [-81.6, -106.8, -76.7], [-215.3, -3.3, 107.1], [-109.1, 144.5, 100.5], [-279.6, 33.2, -133.5], [-173.7, 181.3, -138.6]]}

O=CC(=O)Cl:

{"atoms": ["O", "C", "C", "O", "Cl", "H"],
 "positions": [[164.1, -17.4, 51.4], [48.1, 8.2, 65.4], [-55.3, -2.1, -47.2], [-169.9, 23.4, -29.2], [10.0, -54.1, -200.4], [3.0, 41.9, 159.8]]}

NC(=O)[C@@](N)(O)CB(O)O:

{"atoms": ["N", "C", "O", "C", "N", "O", "C", "B", "O", "O", "H", "H", "H", "H", "H", "H", "H", "H", "H"],
 "positions": [[-65.7, 166.2, 98.3], [35.6, 82.8, 128.1], [126.4, 111.9, 204.2], [34.6, -58.1, 66.0], [163.7, -73.0, 0.5], [17.5, -148.3, 174.2], [-77.0, -84.7, -33.3], [-72.2, 5.5, -163.7], [44.0, 40.9, -223.4], [-191.1, 48.8, -215.1], [-67.2, 256.2, 142.8], [-142.5, 139.2, 39.8], [180.4, -171.8, -14.7], [235.9, -38.0, 62.4], [77.2, -119.4, 244.2], [-67.0, -189.3, -64.1], [-173.2, -78.6, 17.5], [118.1, 9.4, -168.6], [-177.5, 100.5, -294.9]]}

O=[N+]([O-])c1ccc(COCF)cc1:

{"atoms": ["O", "N", "O", "C", "C", "C", "C", "C", "O", "C", "F", "C", "C", "H", "H", "H", "H", "H", "H", "H", "H"],
 "positions": [[-177.0, 223.7, -326.1], [-119.0, 259.9, -225.0], [-112.0, 375.5, -186.0], [-52.7, 156.9, -144.0], [-60.4, 24.4, -184.9], [2.0, -72.2, -107.6], [70.7, -37.0, 8.7], [137.2, -143.7, 91.4], [46.1, -246.8, 129.6], [-47.9, -205.5, 220.8], [11.4, -179.2, 343.0], [76.2, 96.8, 47.0], [14.6, 195.3, -29.4], [-114.1, -0.4, -275.1], [-3.3, -176.2, -136.8], [183.8, -100.2, 179.9], [214.0, -194.5, 33.5], [-97.7, -113.3, 190.2], [-118.0, -287.2, 234.3], [128.6, 124.3, 137.6], [17.4, 299.4, -1.2]]}

COc1ccc(/C=C/OCC(F)F)cc1:

{"atoms": ["C", "O", "C", "C", "C", "C", "C", "C", "O", "C", "C", "F", "F", "C", "C", "H", "H", "H", "H", "H", "H", "H", "H", "H", "H", "H", "H"],
 "positions": [[426.5, 82.9, 309.1], [306.6, 11.0, 330.1], [216.0, 11.7, 228.6], [98.8, -60.8, 251.0], [0.6, -66.2, 154.1], [16.2, -0.6, 31.0], [-85.1, -6.0, -75.1], [-171.3, -107.4, -89.1], [-268.7, -120.1, -183.0], [-283.1, -12.1, -272.0], [-397.8, -46.0, -363.4], [-514.4, -45.2, -294.9], [-406.0, 50.3, -458.8], [132.9, 72.6, 11.4], [232.8, 79.5, 108.3], [406.9, 189.3, 295.3], [480.9, 44.5, 222.7], [486.1, 68.3, 398.6], [86.4, -110.8, 346.0], [-90.8, -120.1, 175.1], [-85.5, 76.4, -145.3], [-170.6, -193.7, -24.1], [-192.9, 1.9, -332.1], [-305.9, 80.6, -218.8], [-387.1, -142.9, -411.7], [147.2, 125.3, -82.1], [321.6, 137.5, 88.5]]}